## Heats of reaction, computed (isolated molecules, 298.15 K, ±0.7 kcal/mol)

reaction: heat of reaction (kcal/mol)
- N#CN1CC(Cl)CC1=O + water (O) -> N#CN1CC(O)CC1=O + hydrogen chloride (Cl): 3.3
- CC(=O)CCCC(Br)B(O)O + methanol (CO) -> COC(C)(O)CCCC(Br)B(O)O: -8.7